Reaction enthalpies from bond strengths (calculated, gas phase, 298.15 K, bond dissociation enthalpies in kJ/mol, from a machine-learned potential, ±2 kJ/mol)

C=CS(=O)(=O)CCS(C)(=O)=O + chlorine (ClCl) → hydrogen chloride (Cl) + C=CS(=O)(=O)CCS(=O)(=O)CCl
Broken: H-C in C=CS(=O)(=O)CCS(C)(=O)=O 438.9, Cl-Cl in chlorine (ClCl) 242.0
Formed: H-Cl in hydrogen chloride (Cl) 431.1, C-Cl in C=CS(=O)(=O)CCS(=O)(=O)CCl 342.7
ΔH = 680.9 - 773.8 = -92.9 kJ/mol